Electron affinities of radicals (calculated, gas phase, 298.15 K, ±2 kJ/mol)

| radical | anion | electron affinity (kJ/mol) |
| --- | --- | --- |
| CSCC(N)C[NH] | CSCC(N)C[NH-] | 106 |
| CSCC([NH])CN | CSCC([NH-])CN | 126 |
| CSCC([NH])CSC | CSCC([NH-])CSC | 130 |
| CSCC([NH])CF | CSCC([NH-])CF | 142 |
| CSCC([NH])C[N+](=O)[O-] | CSCC([NH-])C[N+](=O)[O-] | 171 |
| CSCC([NH])CCO | CSCC([NH-])CCO | 177 |
| N#CCC([NH])CCl | N#CCC([NH-])CCl | 183 |
| N#C[CH]C(N)CC(N)=O | N#C[CH-]C(N)CC(N)=O | 190 |
| NC(=O)[CH]C(N)CC=O | NC(=O)[CH-]C(N)CC=O | 193 |
| N#C[CH]C(N)CCl | N#C[CH-]C(N)CCl | 193 |
| N#C[CH]C(N)CBr | N#C[CH-]C(N)CBr | 201 |
| N#CCC(N)[CH]C(N)=O | N#CCC(N)[CH-]C(N)=O | 207 |
| N#C[CH]C(N)CC(=O)O | N#C[CH-]C(N)CC(=O)O | 217 |
| CSCC(N)CC[O] | CSCC(N)CC[O-] | 220 |
| N#CCC(N)[CH]C(=O)O | N#CCC(N)[CH-]C(=O)O | 227 |
| CSCC(N)C[S] | CSCC(N)C[S-] | 231 |
| NC(=O)CC(N)[CH]C=O | NC(=O)CC(N)[CH-]C=O | 250 |
| [NH]C(=O)CC(N)CC=O | [NH-]C(=O)CC(N)CC=O | 311 |
| N#CCC(N)CC([NH])=O | N#CCC(N)CC([NH-])=O | 324 |
| N#CCC(N)CC([O])=O | N#CCC(N)CC(=O)[O-] | 388 |